**Computed bond lengths and angles of CC(=O)Nc1c(NC(=O)c2nn(C(C)=O)cc2S)cnn1C(N)=O (gas phase, atoms numbered as in the SMILES, hydrogens last)**

bond: length (Å)
C1-C2: 1.505
C2=O3: 1.221
C2-N4: 1.363
N4-C5: 1.390
C5:C6: 1.379
C6-N7: 1.389
N7-C8: 1.354
C8=O9: 1.223
C8-C10: 1.478
C10:N11: 1.322
N11:N12: 1.344
N12-C13: 1.415
C13-C14: 1.496
C13=O15: 1.204
N12:C16: 1.371
C16:C17: 1.370
C17-S18: 1.748
C6:C19: 1.423
C19:N20: 1.315
N20:N21: 1.361
N21-C22: 1.406
C22-N23: 1.339
C22=O24: 1.220
N21:C5: 1.380
C17:C10: 1.424

angle: value (degrees)
C1-C2-O3: 121.8
C1-C2-N4: 114.3
O3-C2-N4: 123.9
C2-N4-C5: 127.2
N4-C5-C6: 135.4
N4-C5-N21: 118.6
C6-C5-N21: 106.1
C5-C6-N7: 127.5
C5-C6-C19: 104.8
N7-C6-C19: 127.7
C6-N7-C8: 124.0
N7-C8-O9: 125.4
N7-C8-C10: 114.1
O9-C8-C10: 120.5